Conformers, calculated (isolated molecules, atoms numbered as in the SMILES, hydrogens last, machine-learned potential, ±0.1 kcal/mol)

COC/C(COC(F)(F)F)=N/O

conformer	shape	relative energy (kcal/mol)
1	C1-O2-C3-C4 -171°; O2-C3-C4-C5 57°; C3-C4-C5-O6 40°; C4-C5-O6-C7 -167°; C5-O6-C7-F8 -58°	0.00
2	C1-O2-C3-C4 -72°; O2-C3-C4-C5 -59°; C3-C4-C5-O6 -34°; C4-C5-O6-C7 169°; C5-O6-C7-F8 -62°	0.13
3	C1-O2-C3-C4 74°; O2-C3-C4-C5 60°; C3-C4-C5-O6 34°; C4-C5-O6-C7 89°; C5-O6-C7-F8 63°	0.36
4	C1-O2-C3-C4 -71°; O2-C3-C4-C5 -51°; C3-C4-C5-O6 102°; C4-C5-O6-C7 173°; C5-O6-C7-F8 -63°	0.90

COC/C(COC(F)(F)F)=N\O

conformer	shape	relative energy (kcal/mol)
1	C1-O2-C3-C4 -178°; O2-C3-C4-C5 21°; C3-C4-C5-O6 67°; C4-C5-O6-C7 -168°; C5-O6-C7-F8 61°	0.00
2	C1-O2-C3-C4 -176°; O2-C3-C4-C5 27°; C3-C4-C5-O6 59°; C4-C5-O6-C7 72°; C5-O6-C7-F8 51°	0.48
3	C1-O2-C3-C4 -73°; O2-C3-C4-C5 -66°; C3-C4-C5-O6 -64°; C4-C5-O6-C7 174°; C5-O6-C7-F8 180°	0.63
4	C1-O2-C3-C4 -74°; O2-C3-C4-C5 -66°; C3-C4-C5-O6 -58°; C4-C5-O6-C7 -70°; C5-O6-C7-F8 -171°	0.95
5	C1-O2-C3-C4 171°; O2-C3-C4-C5 -20°; C3-C4-C5-O6 -87°; C4-C5-O6-C7 87°; C5-O6-C7-F8 -72°	1.15

C=Cc1nccc(C2CCC2)n1

conformer	shape	relative energy (kcal/mol)
1	C1-C2-C3-N4 -180°; C6-C7-C8-C9 -128°	0.00
2	C1-C2-C3-N4 0°; C6-C7-C8-C9 128°	0.03
3	C1-C2-C3-N4 179°; C6-C7-C8-C9 -144°	1.00
4	C1-C2-C3-N4 1°; C6-C7-C8-C9 143°	1.08
5	C1-C2-C3-N4 180°; C6-C7-C8-C9 53°	1.14

C[P@](CCCO)[C@H]1C[C@H]2CCS[C@H]2N1

conformer	shape	relative energy (kcal/mol)
1	C1-P2-C3-C4 -168°; P2-C3-C4-C5 -60°; C3-C4-C5-O6 74°; C4-C5-O6-H24 -69°; C1-P2-C7-C8 -65°	0.00
2	C1-P2-C3-C4 83°; P2-C3-C4-C5 60°; C3-C4-C5-O6 -79°; C4-C5-O6-H24 66°; C1-P2-C7-C8 58°	0.89
3	C1-P2-C3-C4 85°; P2-C3-C4-C5 68°; C3-C4-C5-O6 61°; C4-C5-O6-H24 -173°; C1-P2-C7-C8 -67°	1.12
4	C1-P2-C3-C4 -169°; P2-C3-C4-C5 -175°; C3-C4-C5-O6 63°; C4-C5-O6-H24 -178°; C1-P2-C7-C8 -68°	1.27
5	C1-P2-C3-C4 72°; P2-C3-C4-C5 178°; C3-C4-C5-O6 -178°; C4-C5-O6-H24 -62°; C1-P2-C7-C8 -77°	2.59

N#CC/C=C\OCC1CC1

conformer	shape	relative energy (kcal/mol)
1	C2-C3-C4-C5 123°; C4-C5-O6-C7 -158°; C5-O6-C7-C8 74°; O6-C7-C8-C9 -90°	0.00
2	C2-C3-C4-C5 -125°; C4-C5-O6-C7 154°; C5-O6-C7-C8 -73°; O6-C7-C8-C9 -146°	0.07
3	C2-C3-C4-C5 -126°; C4-C5-O6-C7 173°; C5-O6-C7-C8 177°; O6-C7-C8-C9 152°	0.16
4	C2-C3-C4-C5 119°; C4-C5-O6-C7 -165°; C5-O6-C7-C8 -177°; O6-C7-C8-C9 -80°	0.19
5	C2-C3-C4-C5 -127°; C4-C5-O6-C7 171°; C5-O6-C7-C8 179°; O6-C7-C8-C9 -151°	0.22

C(#C[C@H]1CCCCCN1)c1ccccc1

conformer	shape	relative energy (kcal/mol)
1	differs in other angles	0.00
2	differs in other angles	1.29
3	differs in other angles	1.96
4	differs in other angles	2.72
5	differs in other angles	3.98